# Calculated enthalpies of isomers of C9H15ClO (isolated molecules, 298.15 K, machine-learned potential, ±0.9 kJ/mol)

isomer: ΔH relative to the lowest isomer listed (kJ/mol)
- CC(=O)C[C@H]1CC[C@@H](CCl)C1: 0.0
- CC(=O)C[C@H]1CC[C@H](CCl)C1: 1.2